## Bond dissociation enthalpy by substituent (computed, isolated molecules, 298.15 K, from a machine-learned potential, ±2 kJ/mol)

substituent: molecule; product; bond dissociation enthalpy (kJ/mol)
amino: CCC(=O)Nc1cccc(N)c1; CCC(=O)Nc1cc[c]c(N)c1 + [H]; 476.9
methyl: CCC(=O)Nc1cccc(C)c1; CCC(=O)Nc1cc[c]c(C)c1 + [H]; 474.2
nitro: CCC(=O)Nc1cccc([N+](=O)[O-])c1; CCC(=O)Nc1cc[c]c([N+](=O)[O-])c1 + [H]; 486.5
hydroxymethyl: CCC(=O)Nc1cccc(CO)c1; CCC(=O)Nc1cc[c]c(CO)c1 + [H]; 474.6
formyl: CCC(=O)Nc1cccc(C=O)c1; CCC(=O)Nc1cc[c]c(C=O)c1 + [H]; 477.7
carboxy: CCC(=O)Nc1cccc(C(=O)O)c1; CCC(=O)Nc1cc[c]c(C(=O)O)c1 + [H]; 479.6
cyano: CCC(=O)Nc1cccc(C#N)c1; CCC(=O)Nc1cc[c]c(C#N)c1 + [H]; 482.4
H: CCC(=O)Nc1ccccc1; CCC(=O)Nc1cc[c]cc1 + [H]; 474.8
trifluoromethyl: CCC(=O)Nc1cccc(C(F)(F)F)c1; CCC(=O)Nc1cc[c]c(C(F)(F)F)c1 + [H]; 480.7
phenyl: CCC(=O)Nc1cccc(-c2ccccc2)c1; CCC(=O)Nc1cc[c]c(-c2ccccc2)c1 + [H]; 473.3
benzyl: CCC(=O)Nc1cccc(Cc2ccccc2)c1; CCC(=O)Nc1cc[c]c(Cc2ccccc2)c1 + [H]; 474.3
methylsulfonyl: CCC(=O)Nc1cccc(S(C)(=O)=O)c1; CCC(=O)Nc1cc[c]c(S(C)(=O)=O)c1 + [H]; 481.4
methylthio: CCC(=O)Nc1cccc(SC)c1; CCC(=O)Nc1cc[c]c(SC)c1 + [H]; 475.7
methoxy: CCC(=O)Nc1cccc(OC)c1; CCC(=O)Nc1cc[c]c(OC)c1 + [H]; 477.6
isopropyl: CCC(=O)Nc1cccc(C(C)C)c1; CCC(=O)Nc1cc[c]c(C(C)C)c1 + [H]; 472.8
aminomethyl: CCC(=O)Nc1cccc(CN)c1; CCC(=O)Nc1cc[c]c(CN)c1 + [H]; 473.9
mercapto: CCC(=O)Nc1cccc(S)c1; CCC(=O)Nc1cc[c]c(S)c1 + [H]; 477.3
bromo: CCC(=O)Nc1cccc(Br)c1; CCC(=O)Nc1cc[c]c(Br)c1 + [H]; 480.4
ethynyl: C#Cc1cccc(NC(=O)CC)c1; C#Cc1[c]ccc(NC(=O)CC)c1 + [H]; 480.0
fluoro: CCC(=O)Nc1cccc(F)c1; CCC(=O)Nc1cc[c]c(F)c1 + [H]; 485.1
methoxycarbonyl: CCC(=O)Nc1cccc(C(=O)OC)c1; CCC(=O)Nc1cc[c]c(C(=O)OC)c1 + [H]; 478.9
carbamoyl: CCC(=O)Nc1cccc(C(N)=O)c1; CCC(=O)Nc1cc[c]c(C(N)=O)c1 + [H]; 467.4
acetyl: CCC(=O)Nc1cccc(C(C)=O)c1; CCC(=O)Nc1cc[c]c(C(C)=O)c1 + [H]; 471.7
acetoxy: CCC(=O)Nc1cccc(OC(C)=O)c1; CCC(=O)Nc1cc[c]c(OC(C)=O)c1 + [H]; 478.7
chloro: CCC(=O)Nc1cccc(Cl)c1; CCC(=O)Nc1cc[c]c(Cl)c1 + [H]; 482.1
hydroxy: CCC(=O)Nc1cccc(O)c1; CCC(=O)Nc1cc[c]c(O)c1 + [H]; 480.5
acetamido: CCC(=O)Nc1cccc(NC(C)=O)c1; CCC(=O)Nc1cc[c]c(NC(C)=O)c1 + [H]; 475.6
cyclopropyl: CCC(=O)Nc1cccc(C2CC2)c1; CCC(=O)Nc1cc[c]c(C2CC2)c1 + [H]; 472.2
tert-butyl: CCC(=O)Nc1cccc(C(C)(C)C)c1; CCC(=O)Nc1cc[c]c(C(C)(C)C)c1 + [H]; 469.2
ethyl: CCC(=O)Nc1cccc(CC)c1; CCC(=O)Nc1cc[c]c(CC)c1 + [H]; 474.1
dimethylamino: CCC(=O)Nc1cccc(N(C)C)c1; CCC(=O)Nc1cc[c]c(N(C)C)c1 + [H]; 468.6
vinyl: C=Cc1cccc(NC(=O)CC)c1; C=Cc1[c]ccc(NC(=O)CC)c1 + [H]; 473.5

cyano: CC(=O)NCC(O)CC#N; CC(=O)NC[C](O)CC#N + [H]; 393.3
bromo: CC(=O)NCC(O)CBr; CC(=O)NC[C](O)CBr + [H]; 364.3
tert-butyl: CC(=O)NCC(O)CC(C)(C)C; CC(=O)NC[C](O)CC(C)(C)C + [H]; 377.5
nitro: CC(=O)NCC(O)C[N+](=O)[O-]; CC(=O)NC[C](O)C[N+](=O)[O-] + [H]; 380.8
methylsulfonyl: CC(=O)NCC(O)CS(C)(=O)=O; CC(=O)NC[C](O)CS(C)(=O)=O + [H]; 371.4
formyl: CC(=O)NCC(O)CC=O; CC(=O)NC[C](O)CC=O + [H]; 391.5
isopropyl: CC(=O)NCC(O)CC(C)C; CC(=O)NC[C](O)CC(C)C + [H]; 382.5
hydroxymethyl: CC(=O)NCC(O)CCO; CC(=O)NC[C](O)CCO + [H]; 391.6
cyclopropyl: CC(=O)NCC(O)CC1CC1; CC(=O)NC[C](O)CC1CC1 + [H]; 388.8
methoxy: COCC(O)CNC(C)=O; COC[C](O)CNC(C)=O + [H]; 392.4
acetamido: CC(=O)NCC(O)CNC(C)=O; CC(=O)NC[C](O)CNC(C)=O + [H]; 380.6
carbamoyl: CC(=O)NCC(O)CC(N)=O; CC(=O)NC[C](O)CC(N)=O + [H]; 387.9
benzyl: CC(=O)NCC(O)CCc1ccccc1; CC(=O)NC[C](O)CCc1ccccc1 + [H]; 376.7
mercapto: CC(=O)NCC(O)CS; CC(=O)NC[C](O)CS + [H]; 375.7
acetyl: CC(=O)CC(O)CNC(C)=O; CC(=O)C[C](O)CNC(C)=O + [H]; 380.5
acetoxy: CC(=O)NCC(O)COC(C)=O; CC(=O)NC[C](O)COC(C)=O + [H]; 382.3
ethyl: CCCC(O)CNC(C)=O; CCC[C](O)CNC(C)=O + [H]; 386.5
phenyl: CC(=O)NCC(O)Cc1ccccc1; CC(=O)NC[C](O)Cc1ccccc1 + [H]; 384.3
fluoro: CC(=O)NCC(O)CF; CC(=O)NC[C](O)CF + [H]; 384.7
H: CC(=O)NCC(C)O; C[C](O)CNC(C)=O + [H]; 386.2
trifluoromethyl: CC(=O)NCC(O)CC(F)(F)F; CC(=O)NC[C](O)CC(F)(F)F + [H]; 384.7
hydroxy: CC(=O)NCC(O)CO; CC(=O)NC[C](O)CO + [H]; 396.8
nitroamino: CC(=O)NCC(O)CN[N+](=O)[O-]; CC(=O)NC[C](O)CN[N+](=O)[O-] + [H]; 382.2
methylthio: CSCC(O)CNC(C)=O; CSC[C](O)CNC(C)=O + [H]; 380.9
carboxy: CC(=O)NCC(O)CC(=O)O; CC(=O)NC[C](O)CC(=O)O + [H]; 393.8
vinyl: C=CCC(O)CNC(C)=O; C=CC[C](O)CNC(C)=O + [H]; 386.4
chloro: CC(=O)NCC(O)CCl; CC(=O)NC[C](O)CCl + [H]; 378.6
ethynyl: C#CCC(O)CNC(C)=O; C#CC[C](O)CNC(C)=O + [H]; 391.5
methyl: CCC(O)CNC(C)=O; CC[C](O)CNC(C)=O + [H]; 387.3
methoxycarbonyl: COC(=O)CC(O)CNC(C)=O; COC(=O)C[C](O)CNC(C)=O + [H]; 386.2
dimethylamino: CC(=O)NCC(O)CN(C)C; CC(=O)NC[C](O)CN(C)C + [H]; 390.3
azido: CC(=O)NCC(O)CN=[N+]=[N-]; CC(=O)NC[C](O)CN=[N+]=[N-] + [H]; 389.6
aminomethyl: CC(=O)NCC(O)CCN; CC(=O)NC[C](O)CCN + [H]; 395.9

nitro: O=[N+]([O-])c1cncc(C2CC2)c1; O=[N+]([O-])c1[c]ncc(C2CC2)c1 + [H]; 458.5
methyl: Cc1cncc(C2CC2)c1; Cc1[c]ncc(C2CC2)c1 + [H]; 447.9
fluoro: Fc1cncc(C2CC2)c1; Fc1[c]ncc(C2CC2)c1 + [H]; 453.7
hydroxymethyl: OCc1cncc(C2CC2)c1; OCc1[c]ncc(C2CC2)c1 + [H]; 448.5
amino: Nc1cncc(C2CC2)c1; Nc1[c]ncc(C2CC2)c1 + [H]; 446.2
formyl: O=Cc1cncc(C2CC2)c1; O=Cc1[c]ncc(C2CC2)c1 + [H]; 450.4
acetyl: CC(=O)c1cncc(C2CC2)c1; CC(=O)c1[c]ncc(C2CC2)c1 + [H]; 445.6
chloro: Clc1cncc(C2CC2)c1; Clc1[c]ncc(C2CC2)c1 + [H]; 453.5
carbamoyl: NC(=O)c1cncc(C2CC2)c1; NC(=O)c1[c]ncc(C2CC2)c1 + [H]; 439.0
mercapto: Sc1cncc(C2CC2)c1; Sc1[c]ncc(C2CC2)c1 + [H]; 449.3
acetoxy: CC(=O)Oc1cncc(C2CC2)c1; CC(=O)Oc1[c]ncc(C2CC2)c1 + [H]; 452.2
trifluoromethyl: FC(F)(F)c1cncc(C2CC2)c1; FC(F)(F)c1[c]ncc(C2CC2)c1 + [H]; 453.3
cyclopropyl: c1ncc(C2CC2)cc1C1CC1; [c]1ncc(C2CC2)cc1C1CC1 + [H]; 443.6
bromo: Brc1cncc(C2CC2)c1; Brc1[c]ncc(C2CC2)c1 + [H]; 455.3
methoxycarbonyl: COC(=O)c1cncc(C2CC2)c1; COC(=O)c1[c]ncc(C2CC2)c1 + [H]; 453.8
aminomethyl: NCc1cncc(C2CC2)c1; NCc1[c]ncc(C2CC2)c1 + [H]; 447.9
benzyl: c1ccc(Cc2cncc(C3CC3)c2)cc1; [c]1ncc(C2CC2)cc1Cc1ccccc1 + [H]; 447.5
ethynyl: C#Cc1cncc(C2CC2)c1; C#Cc1[c]ncc(C2CC2)c1 + [H]; 454.1
methylthio: CSc1cncc(C2CC2)c1; CSc1[c]ncc(C2CC2)c1 + [H]; 445.4
methylsulfonyl: CS(=O)(=O)c1cncc(C2CC2)c1; CS(=O)(=O)c1[c]ncc(C2CC2)c1 + [H]; 454.4
H: 3-cyclopropylpyridine (c1cncc(C2CC2)c1); [c]1ccc(C2CC2)cn1 + [H]; 450.2
acetamido: CC(=O)Nc1cncc(C2CC2)c1; CC(=O)Nc1[c]ncc(C2CC2)c1 + [H]; 443.2
dimethylamino: CN(C)c1cncc(C2CC2)c1; CN(C)c1[c]ncc(C2CC2)c1 + [H]; 437.4
ethyl: CCc1cncc(C2CC2)c1; CCc1[c]ncc(C2CC2)c1 + [H]; 448.6
hydroxy: Oc1cncc(C2CC2)c1; Oc1[c]ncc(C2CC2)c1 + [H]; 445.1
isopropyl: CC(C)c1cncc(C2CC2)c1; CC(C)c1[c]ncc(C2CC2)c1 + [H]; 446.4
carboxy: O=C(O)c1cncc(C2CC2)c1; O=C(O)c1[c]ncc(C2CC2)c1 + [H]; 454.4
tert-butyl: CC(C)(C)c1cncc(C2CC2)c1; CC(C)(C)c1[c]ncc(C2CC2)c1 + [H]; 442.0
vinyl: C=Cc1cncc(C2CC2)c1; C=Cc1[c]ncc(C2CC2)c1 + [H]; 446.2
phenyl: c1ccc(-c2cncc(C3CC3)c2)cc1; [c]1ncc(C2CC2)cc1-c1ccccc1 + [H]; 447.5
methoxy: COc1cncc(C2CC2)c1; COc1[c]ncc(C2CC2)c1 + [H]; 442.3
cyano: N#Cc1cncc(C2CC2)c1; N#Cc1[c]ncc(C2CC2)c1 + [H]; 455.9